## Conformers (computed, isolated molecules, atoms numbered as in the SMILES, hydrogens last, from a machine-learned potential, ±0.4 kJ/mol)

### CCCC#CCOC(C)=O

| conformer | shape | energy above the lowest (kJ/mol) |
| --- | --- | --- |
| 1 | C1-C2-C3-C4 63°; C5-C6-O7-C8 178°; C6-O7-C8-C9 -180° | 0.00 |
| 2 | C1-C2-C3-C4 63°; C5-C6-O7-C8 179°; C6-O7-C8-C9 -180° | 0.12 |
| 3 | C1-C2-C3-C4 64°; C5-C6-O7-C8 -179°; C6-O7-C8-C9 180° | 0.13 |
| 4 | C1-C2-C3-C4 180°; C5-C6-O7-C8 180°; C6-O7-C8-C9 -180° | 0.50 |
| 5 | C1-C2-C3-C4 -179°; C5-C6-O7-C8 179°; C6-O7-C8-C9 -180° | 0.53 |

### N=C/C=C/c1ccc(N)cc1

| conformer | shape | energy above the lowest (kJ/mol) |
| --- | --- | --- |
| 1 | N1-C2-C3-C4 180°; C3-C4-C5-C6 180°; C7-C8-N9-H18 26° | 0.00 |
| 2 | N1-C2-C3-C4 -180°; C3-C4-C5-C6 -180°; C7-C8-N9-H18 157° | 3.18 |
| 3 | N1-C2-C3-C4 1°; C3-C4-C5-C6 -1°; C7-C8-N9-H18 26° | 11.31 |
| 4 | N1-C2-C3-C4 26°; C3-C4-C5-C6 -172°; C7-C8-N9-H18 157° | 15.75 |

### N=C/C=C\c1ccc(N)cc1

| conformer | shape | energy above the lowest (kJ/mol) |
| --- | --- | --- |
| 1 | N1-C2-C3-C4 -175°; C3-C4-C5-C6 41°; C7-C8-N9-H18 -157° | 0.00 |
| 2 | N1-C2-C3-C4 -173°; C3-C4-C5-C6 -146°; C7-C8-N9-H18 -27° | 2.16 |
| 3 | N1-C2-C3-C4 180°; C3-C4-C5-C6 -90°; C7-C8-N9-H18 -27° | 7.86 |
| 4 | N1-C2-C3-C4 -1°; C3-C4-C5-C6 -179°; C7-C8-N9-H18 158° | 14.43 |
| 5 | N1-C2-C3-C4 -32°; C3-C4-C5-C6 -34°; C7-C8-N9-H18 27° | 15.08 |

### CSC[C@H](O)c1ccc(C(F)(F)F)cc1

| conformer | shape | energy above the lowest (kJ/mol) |
| --- | --- | --- |
| 1 | C1-S2-C3-C4 -70°; S2-C3-C4-O5 -55°; C3-C4-O5-H22 42°; C3-C4-C6-C7 97°; C8-C9-C10-F11 116° | 0.00 |
| 2 | C1-S2-C3-C4 -70°; S2-C3-C4-O5 -54°; C3-C4-O5-H22 42°; C3-C4-C6-C7 -84°; C8-C9-C10-F11 83° | 0.02 |
| 3 | C1-S2-C3-C4 86°; S2-C3-C4-O5 54°; C3-C4-O5-H22 -44°; C3-C4-C6-C7 -64°; C8-C9-C10-F11 -153° | 2.40 |
| 4 | C1-S2-C3-C4 102°; S2-C3-C4-O5 -53°; C3-C4-O5-H22 57°; C3-C4-C6-C7 99°; C8-C9-C10-F11 73° | 5.76 |
| 5 | C1-S2-C3-C4 -90°; S2-C3-C4-O5 -174°; C3-C4-O5-H22 -179°; C3-C4-C6-C7 -103°; C8-C9-C10-F11 -153° | 6.22 |

### COCC(O)(O)C[C@H]1CO1

| conformer | shape | energy above the lowest (kJ/mol) |
| --- | --- | --- |
| 1 | C1-O2-C3-C4 177°; O2-C3-C4-O5 -61°; C3-C4-O5-H16 43°; C3-C4-O6-H17 -44°; C3-C4-C7-C8 60°; hydrogen bond O5-H···O2 2.23 Å; hydrogen bond O6-H···O2 2.23 Å | 0.00 |
| 2 | C1-O2-C3-C4 92°; O2-C3-C4-O5 -71°; C3-C4-O5-H16 -168°; C3-C4-O6-H17 -44°; C3-C4-C7-C8 -172°; hydrogen bond O5-H···O10 2.02 Å; hydrogen bond O6-H···O2 2.19 Å | 0.67 |
| 3 | C1-O2-C3-C4 -89°; O2-C3-C4-O5 70°; C3-C4-O5-H16 -160°; C3-C4-O6-H17 -76°; C3-C4-C7-C8 -174°; hydrogen bond O5-H···O10 1.95 Å | 3.83 |
| 4 | C1-O2-C3-C4 96°; O2-C3-C4-O5 -74°; C3-C4-O5-H16 161°; C3-C4-O6-H17 -37°; C3-C4-C7-C8 61°; hydrogen bond O6-H···O2 2.09 Å | 4.29 |
| 5 | C1-O2-C3-C4 -95°; O2-C3-C4-O5 -45°; C3-C4-O5-H16 37°; C3-C4-O6-H17 -165°; C3-C4-C7-C8 62°; hydrogen bond O5-H···O2 2.10 Å | 4.57 |

### COCCS

| conformer | shape | energy above the lowest (kJ/mol) |
| --- | --- | --- |
| 1 | C1-O2-C3-C4 -177°; O2-C3-C4-S5 66°; C3-C4-S5-H13 -56° | 0.00 |
| 2 | C1-O2-C3-C4 -180°; O2-C3-C4-S5 180°; C3-C4-S5-H13 68° | 2.55 |
| 3 | C1-O2-C3-C4 -70°; O2-C3-C4-S5 -59°; C3-C4-S5-H13 43° | 4.97 |
| 4 | C1-O2-C3-C4 -78°; O2-C3-C4-S5 -179°; C3-C4-S5-H13 64° | 6.79 |
| 5 | C1-O2-C3-C4 -80°; O2-C3-C4-S5 -176°; C3-C4-S5-H13 -65° | 7.36 |